Calculated isomers (isolated molecules, 298.15 K)

**C8H12OS (±0.009 eV)**

| isomer | ΔH relative to the lowest isomer listed (eV) |
| --- | --- |
| C=CCC(=C)/C=C/[S@](C)=O | 0.000 |
| C=CCC(=C)/C=C\[S@](C)=O | 0.186 |

**C12H16O (±0.01 eV)**

| isomer | ΔH relative to the lowest isomer listed (eV) |
| --- | --- |
| CC(=O)/C=C/C=C/C=C/C1CCC1 | 0.000 |
| CC(=O)/C=C/C=C/C=C\C1CCC1 | 0.058 |
| CC(=O)/C=C/C=C\C=C\C1CCC1 | 0.068 |
| CC(=O)/C=C/C=C\C=C/C1CCC1 | 0.135 |

**C6H9NO3S (±0.02 eV)**

| isomer | ΔH relative to the lowest isomer listed (eV) |
| --- | --- |
| CC(=O)[C@H](C#N)CS(C)(=O)=O | 0.000 |
| CS(=O)(=O)[C@H](CC#N)CC=O | 0.156 |
| COC(=O)C[C@H](C#N)[S@@](C)=O | 0.285 |
| C#CCN(C=O)CS(C)(=O)=O | 1.486 |

**C14H19N9 (±0.04 eV)**

| isomer | ΔH relative to the lowest isomer listed (eV) |
| --- | --- |
| C[C@H](c1nnc[nH]1)N(N)c1cc(CCCc2cn[nH]n2)ccn1 | 0.000 |
| NCC1(/N=N/c2nncn2/C=N/c2ccc(N)nc2)CCCC1 | 0.383 |
| C[C@H]1C[C@](N)(/N=C/n2ccnn2)N[C@H](/N=N/c2ccccc2)N1 | 1.000 |
| C(=N/[C@H]1[C@H]2CC[C@H]2CCC[C@H]1/N=N/c1c[nH]nn1)/c1nnc[nH]1 | 2.114 |